**Enthalpies of isomers of C8H14O3 (calculated, gas phase, 298.15 K, ±0.2 kcal/mol)**

isomer	enthalpy above the lowest of these (kcal/mol)
O=C1CC[C@H](CO)C[C@@H]1CO	0.0
O=C1CC[C@H](CO)C[C@H]1CO	1.9